# Calculated geometry (isolated molecules, Å, at the energy minimum)

## OCC[SiH2]OCc1ccco1, C7H12O3Si

Rotational constants (GHz): 1.650, 0.630, 0.516

23
C7H12O3Si
H 1.526 -1.897 2.406
C 0.887 -1.010 2.384
H 1.833 -1.553 -2.491
H -1.044 2.483 -0.699
H -0.986 -2.013 2.737
Si -1.628 0.134 1.743
H -1.226 1.171 2.720
C -0.595 1.552 -0.354
O -1.612 0.747 0.220
H 0.911 -0.023 -4.554
H -0.600 1.919 -3.330
H 1.431 -0.348 0.632
C 1.210 -0.678 -2.508
C -0.535 -1.367 1.976
C 0.011 0.880 -1.530
H 0.176 1.787 0.383
H -3.035 -0.246 1.958
O 1.448 -0.018 1.535
C 0.731 0.105 -3.501
H -0.530 -1.946 1.047
H 0.893 -0.575 3.382
O 0.786 -0.223 -1.294
C -0.053 1.120 -2.862

## N#COCc1ncc(C(=O)O)c(C(F)(F)F)c1Oc1nnno1, C10H4F3N5O5

Rotational constants (GHz): 0.402, 0.214, 0.179

27
C10H4F3N5O5
F -1.751 1.586 2.566
O -0.395 1.030 -1.229
H 1.598 -1.901 2.526
O -1.598 1.220 -3.100
H 1.005 -1.776 -2.344
N 3.192 1.866 -1.913
C -0.212 -0.262 3.532
O 0.454 0.284 4.366
N 1.611 -1.471 0.521
F -2.505 1.227 0.583
N -1.379 -0.821 -2.304
N -2.298 0.283 -3.950
H -1.520 -0.851 4.726
C -1.103 0.441 -2.172
N -2.136 -0.846 -3.449
C 0.114 0.208 -0.227
C 1.156 -1.286 1.753
F -0.954 2.688 0.906
O 1.733 0.064 -2.720
C 2.510 1.006 -2.289
C 1.656 -1.077 -1.829
O -1.342 -0.936 3.779
C -1.402 1.496 1.285
C 1.100 -0.741 -0.472
C -0.354 0.426 1.065
H 2.647 -1.503 -1.695
C 0.175 -0.353 2.085